# Calculated reaction thermochemistry (isolated molecules, 298.15 K, machine-learned potential, ±0.6 kcal/mol)

reaction: heat of reaction (kcal/mol) | Gibbs energy of reaction (kcal/mol)
- C#CCC (ethylacetylene) + C=CF ⇌ C#CCC=CF + C (methane): -2.9 | -1.1
- C#CCCC(O)F ⇌ C#CCC=CF + O (water): 20.9 | 9.2
- O=C(OCF)C(Cl)Cc1ccccc1 + Cl (hydrogen chloride) ⇌ O=C(CCc1ccccc1)OCF + ClCl (chlorine): 25.9 | 25.3
- O=C(O)CCc1ccccc1 + OCF ⇌ O=C(CCc1ccccc1)OCF + O (water): 0.0 | 1.5